Geometry, computed (gas phase, Å, at the energy minimum):

O=C(OC(F)(F)F)[C@@H]1CN[C@H](C(F)F)C1, C7H8F5NO2:

23
C7H8F5NO2
F -3.461 1.417 1.738
F -2.354 1.372 3.576
O -1.627 0.930 -0.310
H -0.947 -1.901 0.749
C -2.247 1.433 2.260
H 2.600 0.151 0.240
O -1.510 0.342 1.878
C -0.395 -1.056 0.340
F 2.433 1.335 -2.265
C 1.328 -0.475 -1.273
F 0.980 0.240 -3.478
H 0.131 -2.287 -1.350
C 1.234 0.693 -2.221
C -1.233 0.183 0.529
H 1.450 -1.857 1.097
N 1.613 0.024 0.072
C -0.009 -1.232 -1.130
H 0.904 -0.431 2.004
H 0.466 1.411 -1.941
H 2.107 -1.140 -1.661
H -0.771 -0.845 -1.802
C 0.965 -0.876 1.014
F -1.656 2.569 1.936

Rotational constants (GHz): 1.223, 0.298, 0.286

C=CCOC(=O)OCSC, C6H10O3S:

20
C6H10O3S
H 1.035 -2.540 1.327
H 1.481 -1.357 2.594
H 0.603 -0.558 -2.896
H -1.068 -0.341 -2.401
H 0.141 3.531 -3.078
H -0.797 0.518 2.936
H -0.408 1.413 -4.112
H -0.165 -0.393 4.334
C -0.082 0.125 -2.393
O 0.092 -1.923 -0.733
C -0.924 -0.366 3.556
C 0.193 2.617 -2.506
S -0.860 -1.855 2.543
C -0.109 1.451 -3.071
O 0.804 -0.524 0.900
C 0.759 -1.615 1.825
H 0.493 2.680 -1.471
O 0.342 0.301 -1.037
C 0.377 -0.827 -0.333
H -1.907 -0.337 4.018

Rotational constants (GHz): 2.530, 0.495, 0.452

C#CC(C)(C)CCO, C7H12O:

20
C7H12O
C 1.149 -1.267 0.337
C 1.109 2.168 0.890
C -0.934 -0.268 -0.692
H -1.248 -1.307 -0.830
C 0.017 -0.250 0.520
H -1.579 0.115 1.948
H -1.234 -1.596 1.652
H -1.828 0.312 -0.458
H 0.628 -0.151 -2.191
H -1.010 -0.076 -2.823
H 0.152 1.998 -1.341
O -0.359 1.670 -2.086
H -0.139 -0.630 2.652
C 0.607 1.084 0.711
H 1.748 -1.047 -0.544
H 0.727 -2.267 0.232
C -0.372 0.256 -2.007
H 1.808 -1.258 1.204
H 1.545 3.123 1.050
C -0.785 -0.610 1.776

Rotational constants (GHz): 2.486, 1.691, 1.312

NC(=S)NOC(F)(F)F, C2H3F3N2OS:

12
C2H3F3N2OS
H 1.273 1.320 0.452
F -1.478 2.167 0.535
F -2.015 0.090 0.527
N 0.663 -1.662 -0.266
N 0.627 0.544 0.413
H -0.173 -1.491 -0.795
H 1.100 -2.563 -0.281
S 2.723 -0.813 1.184
O -0.258 0.749 -0.685
C -1.498 1.070 -0.202
C 1.295 -0.678 0.376
F -2.261 1.267 -1.259

Rotational constants (GHz): 3.430, 0.700, 0.651

N#CCC[C@@H](CN)c1ccc([N+](=O)[O-])cc1, C11H13N3O2:

29
C11H13N3O2
C -0.150 1.308 1.699
H 0.870 1.754 -0.124
H -2.080 0.926 0.779
H 2.731 0.116 0.202
H -1.144 -0.875 -3.354
H -0.725 -3.517 -0.029
H 3.649 1.404 2.128
C 0.760 0.891 0.541
H 0.340 2.109 2.249
H 2.077 -0.272 1.788
H -0.136 0.970 -2.021
N -1.354 3.668 -0.540
H 3.020 2.373 0.988
C -1.540 1.754 1.239
H 0.283 -1.689 1.311
N 2.784 1.674 1.682
O -1.888 -3.122 -3.691
O -1.718 -4.446 -1.985
C -0.584 -2.533 -0.445
C -1.462 2.834 0.254
C -0.973 -2.278 -1.751
H -0.275 0.468 2.386
N -1.572 -3.365 -2.536
C 2.157 0.522 1.042
C 0.156 -0.230 -0.268
C -0.021 -1.500 0.290
C -0.821 -1.033 -2.337
C -0.254 -0.012 -1.583
H -2.131 2.102 2.085

Rotational constants (GHz): 0.908, 0.278, 0.242

C[C@@H]1C[C@@H]2C[C@@H](NC(=O)CCl)OC[C@@H]2S1, C10H16ClNO2S:

31
C10H16ClNO2S
H -3.764 0.974 -1.024
C 0.866 0.376 1.027
C -0.797 -1.688 -0.034
N 2.531 -0.496 -0.512
C -1.494 1.305 0.560
H 1.235 1.397 0.917
S -3.033 -0.766 1.286
H -1.226 -1.164 -0.895
C 3.020 -0.464 -1.773
H -3.147 1.540 1.911
H -1.374 1.092 -0.505
O 2.365 -0.204 -2.764
O 0.618 -1.717 -0.140
H -1.236 2.354 0.716
H 3.138 -0.818 0.223
H 4.956 0.166 -2.375
H -0.951 -1.648 2.104
C -2.939 1.040 0.964
H 4.610 -1.544 -2.668
C -1.233 -1.016 1.262
H -0.715 0.692 2.442
H -4.972 1.216 0.239
H -1.137 -2.721 -0.066
C 4.505 -0.729 -1.960
Cl 5.414 -1.163 -0.490
H 0.680 0.088 -1.122
C 1.129 -0.399 -0.252
C -3.960 1.468 -0.073
C -0.618 0.381 1.399
H 1.439 -0.100 1.827
H -3.912 2.548 -0.223

Rotational constants (GHz): 1.270, 0.191, 0.185